Calculated conformers (isolated molecules, atoms numbered as in the SMILES, hydrogens last, ±0.1 kcal/mol):

**N#CC[C@@H]1C(=O)NC(=O)[C@@H]1c1ccncc1**

{"conformer": "1", "shape": "C2-C3-C4-C5 -170°; C8-C10-C11-C12 146°", "relative_energy_kcal_per_mol": 0.00}
{"conformer": "2", "shape": "C2-C3-C4-C5 56°; C8-C10-C11-C12 160°", "relative_energy_kcal_per_mol": 0.88}
{"conformer": "3", "shape": "C2-C3-C4-C5 -76°; C8-C10-C11-C12 -48°", "relative_energy_kcal_per_mol": 3.00}
{"conformer": "4", "shape": "C2-C3-C4-C5 -67°; C8-C10-C11-C12 157°", "relative_energy_kcal_per_mol": 3.52}

**N#CC[C@@H]1C(=O)NC(=O)[C@H]1c1ccncc1**

{"conformer": "1", "shape": "C2-C3-C4-C5 69°; C8-C10-C11-C12 42°", "relative_energy_kcal_per_mol": 0.00}
{"conformer": "2", "shape": "C2-C3-C4-C5 179°; C8-C10-C11-C12 -142°", "relative_energy_kcal_per_mol": 0.61}
{"conformer": "3", "shape": "C2-C3-C4-C5 -73°; C8-C10-C11-C12 48°", "relative_energy_kcal_per_mol": 3.05}
{"conformer": "4", "shape": "C2-C3-C4-C5 -77°; C8-C10-C11-C12 124°", "relative_energy_kcal_per_mol": 3.34}

**C#CCOC(=N)Cc1ccco1**

{"conformer": "1", "shape": "C2-C3-O4-C5 -180°; C3-O4-C5-N6 0°; O4-C5-C7-C8 172°; C5-C7-C8-C9 100°", "relative_energy_kcal_per_mol": 0.00}
{"conformer": "2", "shape": "C2-C3-O4-C5 -178°; C3-O4-C5-N6 1°; O4-C5-C7-C8 93°; C5-C7-C8-C9 11°", "relative_energy_kcal_per_mol": 1.95}

**CCC/C(O)=C/C(C)C**

{"conformer": "1", "shape": "C1-C2-C3-C4 -62°; C2-C3-C4-O5 -61°; C3-C4-O5-H17 179°; C4-C6-C7-C8 -123°", "relative_energy_kcal_per_mol": 0.00}
{"conformer": "2", "shape": "C1-C2-C3-C4 -179°; C2-C3-C4-O5 65°; C3-C4-O5-H17 -179°; C4-C6-C7-C8 -115°", "relative_energy_kcal_per_mol": 0.20}